Bonds broken and formed, computed (gas phase, 298.15 K, bond dissociation enthalpies in kcal/mol, ±0.6 kcal/mol)

COC(=O)N1CCN(C(N)=O)CC1 + N (ammonia) → CON + NC(=O)N1CCN(C=O)CC1; broken O-C in COC(=O)N1CCN(C(N)=O)CC1 98.2, N-H in N (ammonia) 107.2; formed O-N in CON 55.3, C-H in NC(=O)N1CCN(C=O)CC1 94.6; ΔH 205.4 - 149.9 = 55.5 kcal/mol

COC(=O)N1CCN(CN)CC1 + O (water) → NCO + COC(=O)N1CCNCC1; broken C-N in COC(=O)N1CCN(CN)CC1 77.0, O-H in O (water) 118.6; formed C-O in NCO 92.4, N-H in COC(=O)N1CCNCC1 95.4; ΔH 195.6 - 187.8 = 7.8 kcal/mol